Conformers of O=C[C@@H]1CC[C@H](CC(=O)O)C1 (calculated, gas phase, atoms numbered as in the SMILES, hydrogens last, ±0.4 kJ/mol)

conformer: shape, relative energy (kJ/mol)
- 1: O1-C2-C3-C4 110°; C5-C6-C7-C8 175°; C6-C7-C8-O9 -8°; C7-C8-O10-H21 179°, 0.00
- 2: O1-C2-C3-C4 -126°; C5-C6-C7-C8 68°; C6-C7-C8-O9 11°; C7-C8-O10-H21 -178°, 3.28
- 3: O1-C2-C3-C4 5°; C5-C6-C7-C8 73°; C6-C7-C8-O9 6°; C7-C8-O10-H21 -179°, 4.02
- 4: O1-C2-C3-C4 -124°; C5-C6-C7-C8 -57°; C6-C7-C8-O9 -1°; C7-C8-O10-H21 180°, 4.63
- 5: O1-C2-C3-C4 -4°; C5-C6-C7-C8 -178°; C6-C7-C8-O9 103°; C7-C8-O10-H21 178°, 4.85